Conformers (computed, isolated molecules, atoms numbered as in the SMILES, hydrogens last, machine-learned potential, ±0.1 kcal/mol)

COc1ccc(C[C@H](N)c2ccccc2)cc1

conformer	shape	energy above the lowest (kcal/mol)
1	C1-O2-C3-C4 180°; C5-C6-C7-C8 -78°; C6-C7-C8-N9 -63°; C7-C8-N9-H26 177°; C7-C8-C10-C11 -95°	0.00
2	C1-O2-C3-C4 0°; C5-C6-C7-C8 -85°; C6-C7-C8-N9 -62°; C7-C8-N9-H26 179°; C7-C8-C10-C11 -99°	0.16
3	C1-O2-C3-C4 1°; C5-C6-C7-C8 88°; C6-C7-C8-N9 -176°; C7-C8-N9-H26 179°; C7-C8-C10-C11 -99°	0.42
4	C1-O2-C3-C4 180°; C5-C6-C7-C8 -90°; C6-C7-C8-N9 63°; C7-C8-N9-H26 -177°; C7-C8-C10-C11 97°	0.58
5	C1-O2-C3-C4 0°; C5-C6-C7-C8 -91°; C6-C7-C8-N9 63°; C7-C8-N9-H26 -177°; C7-C8-C10-C11 -82°	0.59

CO[C@H]1CCS[C@H](F)[C@H]1C#Cc1cc(N)nnn1

conformer	shape	energy above the lowest (kcal/mol)
1	C1-O2-C3-C4 172°; C13-C14-N15-H30 21°; O2 on C3 equatorial; F8 on C7 axial; C10 on C9 axial	0.00
2	C1-O2-C3-C4 79°; C13-C14-N15-H30 -22°; O2 on C3 equatorial; F8 on C7 axial; C10 on C9 axial	0.80
3	C1-O2-C3-C4 78°; C13-C14-N15-H30 168°; O2 on C3 equatorial; F8 on C7 axial; C10 on C9 axial	0.85
4	C1-O2-C3-C4 98°; C13-C14-N15-H30 -168°; O2 on C3 axial; F8 on C7 equatorial; C10 on C9 equatorial	1.89
5	C1-O2-C3-C4 -43°; C13-C14-N15-H30 168°; O2 on C3 equatorial; F8 on C7 axial; C10 on C9 axial	2.17

CO[C@H]1CCS[C@@H](F)[C@@H]1C#Cc1cc(N)nnn1

conformer	shape	energy above the lowest (kcal/mol)
1	C1-O2-C3-C4 172°; C13-C14-N15-H30 21°; O2 on C3 axial; F8 on C7 axial; C10 on C9 axial	0.00
2	C1-O2-C3-C4 172°; C13-C14-N15-H30 21°; O2 on C3 axial; F8 on C7 axial; C10 on C9 axial	0.05
3	C1-O2-C3-C4 74°; C13-C14-N15-H30 -168°; O2 on C3 axial; F8 on C7 axial; C10 on C9 axial	0.92
4	C1-O2-C3-C4 74°; C13-C14-N15-H30 -168°; O2 on C3 axial; F8 on C7 axial; C10 on C9 axial	0.94
5	C1-O2-C3-C4 125°; C13-C14-N15-H30 20°; O2 on C3 equatorial; F8 on C7 equatorial; C10 on C9 equatorial	2.03

C=C[C@]12C[C@H]1CC[C@H]2N[C@H]([C@@H](Cl)Oc1nnn(C#N)n1)[Si](C)(C)C

conformer	shape	energy above the lowest (kcal/mol)
1	C1-C2-C3-C4 -15°; C7-C8-N9-C10 -179°; C8-N9-C10-C11 -115°; N9-C10-C11-Cl12 -62°; C10-C11-O13-C14 159°	0.00
2	C1-C2-C3-C4 -20°; C7-C8-N9-C10 -169°; C8-N9-C10-C11 -164°; N9-C10-C11-Cl12 -60°; C10-C11-O13-C14 165°	0.77
3	C1-C2-C3-C4 -19°; C7-C8-N9-C10 85°; C8-N9-C10-C11 -73°; N9-C10-C11-Cl12 165°; C10-C11-O13-C14 161°	1.00
4	C1-C2-C3-C4 -23°; C7-C8-N9-C10 -75°; C8-N9-C10-C11 -97°; N9-C10-C11-Cl12 66°; C10-C11-O13-C14 -63°	1.46

C=C[C@]12C[C@H]1CC[C@H]2N[C@@H]([C@@H](Cl)Oc1nnn(C#N)n1)[Si](C)(C)C

conformer	shape	energy above the lowest (kcal/mol)
1	C1-C2-C3-C4 -17°; C7-C8-N9-C10 -173°; C8-N9-C10-C11 67°; N9-C10-C11-Cl12 69°; C10-C11-O13-C14 106°	0.00
2	C1-C2-C3-C4 -21°; C7-C8-N9-C10 -85°; C8-N9-C10-C11 65°; N9-C10-C11-Cl12 67°; C10-C11-O13-C14 162°	0.20
3	C1-C2-C3-C4 -155°; C7-C8-N9-C10 176°; C8-N9-C10-C11 56°; N9-C10-C11-Cl12 68°; C10-C11-O13-C14 162°	0.56
4	C1-C2-C3-C4 -28°; C7-C8-N9-C10 -80°; C8-N9-C10-C11 125°; N9-C10-C11-Cl12 -72°; C10-C11-O13-C14 -59°	1.96
5	C1-C2-C3-C4 80°; C7-C8-N9-C10 -71°; C8-N9-C10-C11 73°; N9-C10-C11-Cl12 68°; C10-C11-O13-C14 88°	1.98

CS/C(CCN)=N\O

conformer	shape	energy above the lowest (kcal/mol)
1	C1-S2-C3-C4 144°; S2-C3-C4-C5 170°; C3-C4-C5-N6 71°; C4-C5-N6-H16 171°; C3-N7-O8-H18 -178°	0.00
2	C1-S2-C3-C4 -127°; S2-C3-C4-C5 64°; C3-C4-C5-N6 50°; C4-C5-N6-H16 56°; C3-N7-O8-H18 178°	0.14
3	C1-S2-C3-C4 -142°; S2-C3-C4-C5 80°; C3-C4-C5-N6 -179°; C4-C5-N6-H16 -58°; C3-N7-O8-H18 178°	0.47
4	C1-S2-C3-C4 127°; S2-C3-C4-C5 -96°; C3-C4-C5-N6 52°; C4-C5-N6-H16 56°; C3-N7-O8-H18 -177°	1.37
5	C1-S2-C3-C4 -91°; S2-C3-C4-C5 179°; C3-C4-C5-N6 -177°; C4-C5-N6-H16 173°; C3-N7-O8-H18 5°	2.88

18
CS/C(CCN)=N\O conformer 1, 0.00 kcal/mol
C -1.8725 -0.9890 -2.2589
S -0.5605 -1.7391 -1.2678
C 0.1116 -0.4166 -0.3194
C 0.5239 -0.8253 1.0706
C 1.3234 0.2129 1.8391
N 0.4749 1.3347 2.2318
N 0.3290 0.7899 -0.6828
O 0.0026 1.0342 -2.0246
H -2.5186 -1.8184 -2.5367
H -1.4790 -0.4988 -3.1401
H -2.4350 -0.2826 -1.6565
H 1.1080 -1.7452 0.9757
H -0.3756 -1.0806 1.6330
H 1.6925 -0.2603 2.7490
H 2.1937 0.5085 1.2437
H 0.9780 1.9454 2.8607
H 0.2487 1.8758 1.4077
H 0.2551 1.9546 -2.1245

18
CS/C(CCN)=N\O conformer 2, 0.14 kcal/mol
C 1.3731 1.3855 1.4689
S 0.9563 -0.3699 1.6004
C 0.6382 -0.7828 -0.0852
C -0.6694 -1.4561 -0.3825
C -1.8641 -0.5642 -0.0669
N -1.6867 0.7463 -0.6872
N 1.4109 -0.5748 -1.0835
O 2.6256 0.0193 -0.7236
H 0.6633 1.8630 0.7988
H 2.3880 1.5232 1.1163
H 1.2582 1.7888 2.4721
H -0.6658 -1.7316 -1.4380
H -0.7476 -2.3754 0.2018
H -2.7724 -1.0867 -0.3857
H -1.9270 -0.4164 1.0104
H -1.5426 0.6479 -1.6846
H -2.5143 1.3128 -0.5623
H 3.0765 0.0709 -1.5693

18
CS/C(CCN)=N\O conformer 3, 0.47 kcal/mol
C 0.1649 0.5704 -2.7942
S 0.5842 -0.7443 -1.6264
C -0.5530 -0.5546 -0.2967
C 0.0279 -0.8011 1.0658
C 0.8157 0.4054 1.5858
N 1.4340 0.2195 2.8903
N -1.7956 -0.2516 -0.3435
O -2.2749 -0.0856 -1.6500
H 1.0637 0.7095 -3.3903
H -0.0555 1.4871 -2.2563
H -0.6726 0.2951 -3.4224
H 0.6903 -1.6693 1.0190
H -0.7885 -1.0343 1.7494
H 1.5965 0.6605 0.8697
H 0.1437 1.2619 1.6451
H 0.7354 -0.0116 3.5841
H 2.0887 -0.5510 2.8663
H -3.2049 0.0939 -1.4956

18
CS/C(CCN)=N\O conformer 4, 1.37 kcal/mol
C -1.2665 1.6948 1.2291
S -1.7167 0.0008 0.7936
C -0.7377 -0.2817 -0.6487
C 0.1358 -1.5067 -0.6530
C 1.5648 -1.1903 -0.2229
N 1.5850 -0.4713 1.0492
N -0.6985 0.4387 -1.7046
O -1.5418 1.5526 -1.6468
H -1.6578 1.8486 2.2321
H -1.6998 2.4090 0.5399
H -0.1823 1.7708 1.2439
H 0.1558 -1.9302 -1.6562
H -0.2985 -2.2485 0.0195
H 2.1321 -2.1274 -0.2077
H 2.0139 -0.5444 -0.9775
H 1.0972 -0.9999 1.7613
H 2.5369 -0.3504 1.3674
H -1.4219 1.9354 -2.5187